Computed effects of one substituent (isolated molecules, 298.15 K, ±0.6 kcal/mol)

Bond dissociation enthalpy:

substituent,molecule,product,bond dissociation enthalpy (kcal/mol)
trifluoromethyl,Cc1cccc(C(=O)NCC(F)(F)F)c1,Cc1cccc(C([NH])=O)c1 + [CH2]C(F)(F)F,95.5
ethynyl,C#CCNC(=O)c1cccc(C)c1,C#C[CH2] + Cc1cccc(C([NH])=O)c1,81.1
chloro,Cc1cccc(C(=O)NCCl)c1,Cc1cccc(C([NH])=O)c1 + [CH2]Cl,93.1
tert-butyl,Cc1cccc(C(=O)NCC(C)(C)C)c1,Cc1cccc(C([NH])=O)c1 + [CH2]C(C)(C)C,95.9
methyl,CCNC(=O)c1cccc(C)c1,[CH2]C + Cc1cccc(C([NH])=O)c1,94.1
acetamido,CC(=O)NCNC(=O)c1cccc(C)c1,[CH2]NC(C)=O + Cc1cccc(C([NH])=O)c1,92.8
carbamoyl,Cc1cccc(C(=O)NCC(N)=O)c1,Cc1cccc(C([NH])=O)c1 + [CH2]C(N)=O,92.9
mercapto,Cc1cccc(C(=O)NCS)c1,Cc1cccc(C([NH])=O)c1 + [CH2]S,89.2
ethyl,CCCNC(=O)c1cccc(C)c1,[CH2]CC + Cc1cccc(C([NH])=O)c1,94.6
vinyl,C=CCNC(=O)c1cccc(C)c1,[CH2]C=C + Cc1cccc(C([NH])=O)c1,79.5
methylthio,CSCNC(=O)c1cccc(C)c1,[CH2]SC + Cc1cccc(C([NH])=O)c1,87.7
cyclopropyl,Cc1cccc(C(=O)NCC2CC2)c1,Cc1cccc(C([NH])=O)c1 + [CH2]C1CC1,91.9
nitro,Cc1cccc(C(=O)NC[N+](=O)[O-])c1,Cc1cccc(C([NH])=O)c1 + [CH2][N+](=O)[O-],95.6
acetyl,CC(=O)CNC(=O)c1cccc(C)c1,[CH2]C(C)=O + Cc1cccc(C([NH])=O)c1,90.4
hydroxy,Cc1cccc(C(=O)NCO)c1,Cc1cccc(C([NH])=O)c1 + [CH2]O,96.9
carboxy,Cc1cccc(C(=O)NCC(=O)O)c1,Cc1cccc(C([NH])=O)c1 + [CH2]C(=O)O,90.7
cyano,Cc1cccc(C(=O)NCC#N)c1,Cc1cccc(C([NH])=O)c1 + [CH2]C#N,83.6
dimethylamino,Cc1cccc(C(=O)NCN(C)C)c1,Cc1cccc(C([NH])=O)c1 + [CH2]N(C)C,88.9
H,CNC(=O)c1cccc(C)c1,[CH3] + Cc1cccc(C([NH])=O)c1,93.1
isopropyl,Cc1cccc(C(=O)NCC(C)C)c1,Cc1cccc(C([NH])=O)c1 + [CH2]C(C)C,95.2
benzyl,Cc1cccc(C(=O)NCCc2ccccc2)c1,Cc1cccc(C([NH])=O)c1 + [CH2]Cc1ccccc1,96.7
methylsulfonyl,Cc1cccc(C(=O)NCS(C)(=O)=O)c1,Cc1cccc(C([NH])=O)c1 + [CH2]S(C)(=O)=O,98.3
phenyl,Cc1cccc(C(=O)NCc2ccccc2)c1,Cc1cccc(C([NH])=O)c1 + [CH2]c1ccccc1,82.2
hydroxymethyl,Cc1cccc(C(=O)NCCO)c1,Cc1cccc(C([NH])=O)c1 + [CH2]CO,96.8
fluoro,Cc1cccc(C(=O)NCF)c1,Cc1cccc(C([NH])=O)c1 + [CH2]F,99.3
bromo,Cc1cccc(C(=O)NCBr)c1,Cc1cccc(C([NH])=O)c1 + [CH2]Br,94.3
methoxycarbonyl,COC(=O)CNC(=O)c1cccc(C)c1,[CH2]C(=O)OC + Cc1cccc(C([NH])=O)c1,91.1
aminomethyl,Cc1cccc(C(=O)NCCN)c1,Cc1cccc(C([NH])=O)c1 + [CH2]CN,96.7
methoxy,COCNC(=O)c1cccc(C)c1,[CH2]OC + Cc1cccc(C([NH])=O)c1,94.6
formyl,Cc1cccc(C(=O)NCC=O)c1,Cc1cccc(C([NH])=O)c1 + [CH2]C=O,88.3
acetoxy,CC(=O)OCNC(=O)c1cccc(C)c1,[CH2]OC(C)=O + Cc1cccc(C([NH])=O)c1,97.9
amino,Cc1cccc(C(=O)NCN)c1,Cc1cccc(C([NH])=O)c1 + [CH2]N,91.0

Loss of hydrogen from the alcohol:

substituent,molecule,product,reaction enthalpy (kcal/mol)
cyclopropyl,CCOC(=O)C(O)C1CC1,CCOC(=O)C(=O)C1CC1 + [H][H],19.1
formyl,CCOC(=O)C(O)C=O,CCOC(=O)C(=O)C=O + [H][H],27.7
nitro,CCOC(=O)C(O)[N+](=O)[O-],CCOC(=O)C(=O)[N+](=O)[O-] + [H][H],29.1
benzyl,CCOC(=O)C(O)Cc1ccccc1,CCOC(=O)C(=O)Cc1ccccc1 + [H][H],22.8
methoxy,CCOC(=O)C(O)OC,CCOC(=O)C(=O)OC + [H][H],8.9
methoxycarbonyl,CCOC(=O)C(O)C(=O)OC,CCOC(=O)C(=O)C(=O)OC + [H][H],27.9
tert-butyl,CCOC(=O)C(O)C(C)(C)C,CCOC(=O)C(=O)C(C)(C)C + [H][H],22.5
phenyl,CCOC(=O)C(O)c1ccccc1,CCOC(=O)C(=O)c1ccccc1 + [H][H],20.5
mercapto,CCOC(=O)C(O)S,CCOC(=O)C(=O)S + [H][H],15.2
ethyl,CCOC(=O)C(O)CC,CCOC(=O)C(=O)CC + [H][H],21.4
cyano,CCOC(=O)C(O)C#N,CCOC(=O)C(=O)C#N + [H][H],27.0
carbamoyl,CCOC(=O)C(O)C(N)=O,CCOC(=O)C(=O)C(N)=O + [H][H],26.9
hydroxy,CCOC(=O)C(O)O,CCOC(=O)C(=O)O + [H][H],6.8
bromo,CCOC(=O)C(O)Br,CCOC(=O)C(=O)Br + [H][H],21.2
amino,CCOC(=O)C(N)O,CCOC(=O)C(N)=O + [H][H],4.5
methylthio,CCOC(=O)C(O)SC,CCOC(=O)C(=O)SC + [H][H],13.7
fluoro,CCOC(=O)C(O)F,CCOC(=O)C(=O)F + [H][H],16.4
vinyl,C=CC(O)C(=O)OCC,C=CC(=O)C(=O)OCC + [H][H],20.5
aminomethyl,CCOC(=O)C(O)CN,CCOC(=O)C(=O)CN + [H][H],23.1
chloro,CCOC(=O)C(O)Cl,CCOC(=O)C(=O)Cl + [H][H],20.8
ethynyl,C#CC(O)C(=O)OCC,C#CC(=O)C(=O)OCC + [H][H],22.7
dimethylamino,CCOC(=O)C(O)N(C)C,CCOC(=O)C(=O)N(C)C + [H][H],7.3
carboxy,CCOC(=O)C(O)C(=O)O,CCOC(=O)C(=O)C(=O)O + [H][H],28.6
trifluoromethyl,CCOC(=O)C(O)C(F)(F)F,CCOC(=O)C(=O)C(F)(F)F + [H][H],31.4
methylsulfonyl,CCOC(=O)C(O)S(C)(=O)=O,CCOC(=O)C(=O)S(C)(=O)=O + [H][H],30.5
acetyl,CCOC(=O)C(O)C(C)=O,CCOC(=O)C(=O)C(C)=O + [H][H],26.8
acetoxy,CCOC(=O)C(O)OC(C)=O,CCOC(=O)C(=O)OC(C)=O + [H][H],18.9
methyl,CCOC(=O)C(C)O,CCOC(=O)C(C)=O + [H][H],21.2
H,CCOC(=O)CO,CCOC(=O)C=O + [H][H],25.9
isopropyl,CCOC(=O)C(O)C(C)C,CCOC(=O)C(=O)C(C)C + [H][H],22.3
acetamido,CCOC(=O)C(O)NC(C)=O,CCOC(=O)C(=O)NC(C)=O + [H][H],12.4

Proton affinity:

substituent,molecule,product,proton affinity (kcal/mol)
acetamido,CC(=O)Nc1cc(OC(F)(F)F)[nH]n1,CC(=O)Nc1cc(OC(F)(F)F)[nH][nH+]1,219.4
carboxymethyl,O=C(O)Cc1cc(OC(F)(F)F)[nH]n1,O=C(O)Cc1cc(OC(F)(F)F)[nH][nH+]1,218.1
fluoro,Fc1cc(OC(F)(F)F)[nH]n1,Fc1cc(OC(F)(F)F)[nH][nH+]1,201.4
bromo,FC(F)(F)Oc1cc(Br)n[nH]1,FC(F)(F)Oc1cc(Br)[nH+][nH]1,205.9
4-methoxyphenyl,COc1ccc(-c2cc(OC(F)(F)F)[nH]n2)cc1,COc1ccc(-c2cc(OC(F)(F)F)[nH][nH+]2)cc1,219.4
H,FC(F)(F)Oc1ccn[nH]1,FC(F)(F)Oc1cc[nH+][nH]1,209.5